# Proton affinities, calculated (isolated molecules, 298.15 K, ±0.6 kcal/mol)

## O=C(O)N(Cc1ccccc1)C(F)F

ion formed                    atom  proton affinity (kcal/mol)
OC(=[OH+])N(Cc1ccccc1)C(F)F   O     201.9
O=C([OH2+])N(Cc1ccccc1)C(F)F  O     175.9

## CC(=O)NCCCCCNC(C)=O

ion formed               atom  proton affinity (kcal/mol)
CC(=O)NCCCCCNC(C)=[OH+]  O     236.6

## C#CC1C([N+](=O)[O-])Cc2ncsc2CCN1C#C

ion formed                               atom  proton affinity (kcal/mol)
C#CC1C([N+](=O)[O-])Cc2[nH+]csc2CCN1C#C  N     225.5
C#CC1C([N+](=O)[O-])Cc2ncsc2CC[NH+]1C#C  N     203.2